## Computed reaction energies (isolated molecules, 298.15 K, machine-learned potential, ±2 kJ/mol)

reaction: reaction enthalpy (kJ/mol), Gibbs energy of reaction (kJ/mol)
C=C(C)C(C)=NO + chlorine (ClCl) = C=C(CCl)C(C)=NO + hydrogen chloride (Cl): -112.1, -110.0
C=C(C)C(C)=NO + hydrogen bromide (Br) = CC(=NO)C(C)(C)Br: -65.8, -19.0